A distorted molecule: calculated positions (Å) and forces (eV/Å, ±0.009); atoms in the order of the SMILES, hydrogens last

**CC/C(CF)=N/O**

Energy above the relaxed shape: 3.709 eV

{"atoms": ["C", "C", "C", "C", "F", "N", "O", "H", "H", "H", "H", "H", "H", "H", "H"],
 "positions": [[1.084, 0.331, 1.636], [0.193, 0.971, 0.726], [-0.439, 0.255, -0.292], [0.208, -0.696, -1.268], [1.453, -0.481, -1.423], [-1.645, 0.278, -0.24], [-2.197, -0.867, -1.217], [1.681, 0.878, 2.314], [0.316, -0.337, 2.272], [1.79, -0.616, 1.191], [-0.367, 1.807, 1.114], [1.118, 1.609, -0.099], [0.062, -1.765, -1.11], [-0.142, -0.592, -2.428], [-3.201, -0.581, -1.007]],
 "forces": [[-0.097, -7.387, 1.927], [5.417, 5.951, -3.559], [2.316, -3.268, -1.796], [-3.671, -0.777, -3.65], [5.947, 1.053, 0.415], [-6.434, -1.825, -1.076], [-3.307, 3.298, 2.152], [0.378, 0.914, 0.346], [1.787, 1.203, -0.523], [-1.831, 2.954, 0.76], [-0.419, -0.144, 0.214], [-2.389, -0.993, 2.079], [-0.469, 0.148, 0.799], [-0.562, 0.201, 2.906], [3.332, -1.327, -0.993]]}

Bond to hydrogen, length, relaxed length, force on H away from its neighbour:
C1–H8 1.056 1.088 0.909
C1–H9 1.200 1.089 -2.090
C1–H10 1.262 1.088 -3.508
C2–H11 1.078 1.088 0.183
C2–H12 1.394 1.090 -3.270
C4–H13 1.090 1.090 0.033
C4–H14 1.216 1.088 -2.593
O7–H15 1.065 0.958 -3.694